## Vibrations, computed (isolated molecules, harmonic)

### CS(=O)(=O)[C@@H]1CC[C@@H](S)CC[C@]1([C@@H](O)c1ccccc1)[N+](=O)[O-], C15H21NO5S2

Frequencies (harmonic, cm-1): 26, 47, 50, 65, 82, 88, 98, 127, 150, 160, 185, 194, 204, 212, 235, 249, 255, 268, 273, 300, 306, 329, 350, 358, 380, 403, 416, 430, 436, 450, 495, 520, 534, 539, 544, 589, 625, 634, 661, 697, 707, 721, 731, 776, 790, 819, 847, 869, 873, 874, 910, 934, 941, 951, 978, 981, 1000, 1005, 1012, 1017, 1018, 1047, 1051, 1070, 1076, 1091, 1098, 1128, 1147, 1166, 1174, 1176, 1202, 1207, 1220, 1238, 1251, 1261, 1278, 1297, 1313, 1336, 1349, 1353, 1356, 1364, 1366, 1371, 1375, 1381, 1394, 1406, 1412, 1443, 1456, 1470, 1485, 1489, 1491, 1502, 1512, 1534, 1600, 1632, 1654, 2690, 3033, 3049, 3052, 3061, 3065, 3068, 3073, 3098, 3104, 3105, 3112, 3130, 3172, 3181, 3186, 3196, 3206, 3210, 3211, 3804
Zero-point energy: 9.655 eV
Entropy at 298.15 K (vibrations below 60 cm^-1 counted as 60): 642.5 J/(mol K)
Rotational constants (GHz): 0.246, 0.233, 0.176

### CS(=O)(=O)[C@@H]1CC[C@@H](S)CC[C@]1([C@H](O)c1ccccc1)[N+](=O)[O-], C15H21NO5S2

Frequencies (harmonic, cm-1): 34, 48, 56, 59, 87, 102, 108, 134, 145, 161, 185, 192, 204, 219, 230, 238, 244, 255, 275, 303, 308, 316, 353, 367, 409, 414, 427, 430, 442, 457, 484, 519, 525, 562, 576, 620, 626, 644, 677, 708, 713, 730, 768, 784, 791, 823, 835, 855, 869, 869, 885, 920, 945, 958, 968, 981, 984, 998, 1010, 1019, 1024, 1052, 1058, 1066, 1084, 1095, 1124, 1133, 1152, 1158, 1174, 1175, 1193, 1205, 1227, 1230, 1264, 1269, 1288, 1308, 1318, 1331, 1337, 1350, 1353, 1361, 1365, 1372, 1389, 1395, 1406, 1411, 1425, 1451, 1455, 1460, 1471, 1486, 1488, 1505, 1514, 1535, 1602, 1633, 1655, 2702, 3029, 3036, 3046, 3062, 3069, 3071, 3078, 3083, 3084, 3094, 3112, 3136, 3170, 3179, 3186, 3196, 3207, 3209, 3216, 3700
Zero-point energy: 9.662 eV
Entropy at 298.15 K (vibrations below 60 cm^-1 counted as 60): 640.6 J/(mol K)
Rotational constants (GHz): 0.274, 0.199, 0.142

### CS(=O)(=O)[C@@H]1CC[C@]([N+](=O)[O-])(S(N)(=O)=O)S1, C5H10N2O6S3

Frequencies (harmonic, cm-1): 55, 59, 64, 78, 112, 151, 161, 186, 213, 226, 234, 244, 283, 308, 320, 336, 358, 384, 399, 423, 445, 470, 504, 507, 556, 574, 588, 635, 658, 691, 742, 771, 806, 861, 896, 915, 943, 969, 974, 984, 1048, 1076, 1094, 1127, 1162, 1177, 1208, 1222, 1271, 1296, 1350, 1357, 1369, 1378, 1379, 1432, 1461, 1464, 1486, 1500, 1593, 1621, 3062, 3074, 3085, 3099, 3128, 3157, 3164, 3182, 3532, 3652
Zero-point energy: 4.977 eV
Entropy at 298.15 K (vibrations below 60 cm^-1 counted as 60): 537.1 J/(mol K)
Rotational constants (GHz): 0.751, 0.301, 0.268

### CS(=O)(=O)[C@@H]1CC[C@@]1(C#N)NOCS(=O)(=O)C[N+](=O)[O-], C8H13N3O7S2

Frequencies (harmonic, cm-1): 35, 45, 54, 65, 76, 90, 98, 105, 124, 133, 162, 178, 200, 208, 220, 224, 255, 264, 296, 314, 322, 358, 373, 403, 419, 463, 488, 496, 518, 527, 537, 602, 606, 648, 695, 721, 735, 771, 788, 827, 871, 898, 926, 931, 951, 961, 973, 978, 993, 996, 1013, 1079, 1118, 1152, 1165, 1171, 1183, 1200, 1209, 1253, 1263, 1272, 1292, 1302, 1307, 1327, 1343, 1354, 1370, 1394, 1402, 1414, 1450, 1460, 1470, 1474, 1488, 1509, 1622, 2293, 3057, 3074, 3091, 3095, 3116, 3124, 3149, 3156, 3163, 3168, 3176, 3201, 3430
Zero-point energy: 6.526 eV
Entropy at 298.15 K (vibrations below 60 cm^-1 counted as 60): 621.4 J/(mol K)
Rotational constants (GHz): 0.458, 0.218, 0.208

### CS(=O)(=O)[C@@H]1CC[C@@H]1C(N)=O, C6H11NO3S

Frequencies (harmonic, cm-1): 63, 78, 135, 144, 189, 209, 217, 271, 292, 339, 404, 418, 450, 491, 509, 523, 585, 656, 685, 752, 777, 783, 903, 954, 964, 978, 992, 1010, 1056, 1070, 1100, 1130, 1172, 1198, 1227, 1251, 1274, 1284, 1312, 1334, 1356, 1360, 1410, 1458, 1475, 1485, 1504, 1633, 1754, 3058, 3068, 3078, 3088, 3114, 3138, 3154, 3166, 3178, 3597, 3728
Zero-point energy: 4.834 eV
Entropy at 298.15 K (vibrations below 60 cm^-1 counted as 60): 434.4 J/(mol K)
Rotational constants (GHz): 1.449, 0.929, 0.718

### CS(=O)(=O)[C@@H]1CC[C@H]1C(N)=O, C6H11NO3S

Frequencies (harmonic, cm-1): 36, 51, 102, 139, 171, 193, 227, 267, 279, 328, 374, 399, 440, 492, 523, 578, 600, 641, 710, 766, 785, 806, 897, 941, 961, 970, 984, 1025, 1039, 1103, 1104, 1144, 1170, 1198, 1228, 1251, 1264, 1270, 1303, 1319, 1352, 1358, 1422, 1462, 1462, 1489, 1511, 1648, 1759, 3060, 3072, 3081, 3091, 3094, 3142, 3159, 3167, 3174, 3544, 3708
Zero-point energy: 4.825 eV
Entropy at 298.15 K (vibrations below 60 cm^-1 counted as 60): 442.4 J/(mol K)
Rotational constants (GHz): 1.643, 0.742, 0.589